Reaction enthalpies from bond strengths (computed, gas phase, 298.15 K, bond dissociation enthalpies in kJ/mol, from a machine-learned potential, ±3 kJ/mol)

CC(=O)Nc1cccc(OCC(F)(F)F)c1 + ClCl → Cl + CC(=O)Nc1cc(OCC(F)(F)F)ccc1Cl
Broken: H-C in CC(=O)Nc1cccc(OCC(F)(F)F)c1 478, Cl-Cl in ClCl 242
Formed: H-Cl in Cl 431, C-Cl in CC(=O)Nc1cc(OCC(F)(F)F)ccc1Cl 414
ΔH = 720 - 845 = -125 kJ/mol